Relaxed molecules: computed positions (Å); atoms in the order of the SMILES, hydrogens last

**SC#CCOc1ccccc1**

19
SC#CCOc1ccccc1
S 2.85 3.49 -0.22
C 1.51 2.76 0.50
C 0.61 2.15 1.03
C -0.49 1.43 1.66
O -1.34 0.77 0.74
C -0.84 -0.33 0.10
C -1.72 -0.95 -0.79
C -1.32 -2.08 -1.48
C -0.04 -2.61 -1.29
C 0.82 -1.99 -0.41
C 0.43 -0.84 0.30
H 2.26 4.65 -0.51
H -0.11 0.72 2.40
H -1.14 2.14 2.18
H -2.70 -0.52 -0.93
H -2.01 -2.55 -2.17
H 0.27 -3.49 -1.83
H 1.82 -2.38 -0.25
H 1.14 -0.37 0.96

**FC/C=C\C[SiH3]**

C3=C4 Z: C2 and C5 on the same side

15
FC/C=C\C[SiH3]
F -0.32 3.20 0.55
C 0.23 1.92 0.69
C 0.50 1.34 -0.65
C 0.02 0.18 -1.11
C -0.87 -0.77 -0.39
Si 0.13 -2.12 0.46
H -0.47 1.32 1.27
H 1.15 2.04 1.26
H 1.15 1.93 -1.29
H 0.33 -0.13 -2.10
H -1.56 -1.25 -1.10
H -1.49 -0.27 0.36
H -0.76 -3.14 1.05
H 0.94 -1.50 1.53
H 1.03 -2.76 -0.51